**Calculated reaction enthalpies from bond strengths (isolated molecules, 298.15 K, bond dissociation enthalpies in kcal/mol, ±0.6 kcal/mol)**

COC(=O)CC=Cc1cccc(OC(C)=O)c1 + hydrogen, [H][H] -> CC(=O)Oc1cccc(C=CCC(=O)O)c1 + methane, C: ΔH -22.2 kcal/mol
  broken: O-C in COC(=O)CC=Cc1cccc(OC(C)=O)c1 87.8, H-H in hydrogen, [H][H] 104.1
  formed: O-H in CC(=O)Oc1cccc(C=CCC(=O)O)c1 109.4, C-H in methane, C 104.7